## Reaction enthalpies from bond strengths (computed, isolated molecules, 298.15 K, bond dissociation enthalpies in kcal/mol, from a machine-learned potential, ±0.5 kcal/mol)

O=C(NCF)NCCc1ccccc1 + chloromethane (CCl) → methane (C) + O=C(NCF)NCC(Cl)c1ccccc1
Broken: H-C in O=C(NCF)NCCc1ccccc1 90.7, C-Cl in chloromethane (CCl) 83.6
Formed: H-C in methane (C) 104.7, C-Cl in O=C(NCF)NCC(Cl)c1ccccc1 75.6
ΔH = 174.3 - 180.3 = -6.0 kcal/mol

CC(=O)NCC(C)CC#N + water (O) → CC(=O)NCC(C)O + acetonitrile (CC#N)
Broken: C-C in CC(=O)NCC(C)CC#N 84.3, O-H in water (O) 118.6
Formed: C-O in CC(=O)NCC(C)O 98.1, C-H in acetonitrile (CC#N) 96.3
ΔH = 202.9 - 194.4 = 8.5 kcal/mol

COc1cncc(C(N)=O)c1 + hydrogen ([H][H]) → formamide (NC=O) + 3-methoxypyridine (COc1cccnc1)
Broken: C-C in COc1cncc(C(N)=O)c1 100.9, H-H in hydrogen ([H][H]) 104.1
Formed: C-H in formamide (NC=O) 93.8, C-H in 3-methoxypyridine (COc1cccnc1) 112.6
ΔH = 205.0 - 206.4 = -1.4 kcal/mol